Enthalpies of homolysis, computed (isolated molecules, 298.15 K, some bonds left out, ±0.02 eV):

**N#CPCC(F)(F)F**

bond: radicals formed, enthalpy of homolysis (eV)
- C-P: N#C[PH] + [CH2]C(F)(F)F, 3.031
- P-H: N#C[P]CC(F)(F)F + hydrogen atom ([H]), 3.399
- C-C: [CH2]PC#N + F[C](F)F, 4.113
- C-H: N#CP[CH]C(F)(F)F + hydrogen atom ([H]), 4.329
- C-P: [C]#N + FC(F)(F)C[PH], 4.402
- C-F: N#CPC[C](F)F + fluorine atom ([F]), 5.435

**O=CC1CCC([N+](=O)[O-])CC1**

- C-N: O=CC1CC[CH]CC1 + O=[N+][O-], 2.709
- C-C: formyl radical ([CH]=O) + O=[N+]([O-])C1CC[CH]CC1, 3.572
- C-H: O=C[C]1CCC([N+](=O)[O-])CC1 + hydrogen atom ([H]), 3.797
- C-H: O=[C]C1CCC([N+](=O)[O-])CC1 + hydrogen atom ([H]), 3.882
- C-H: O=CC1CC[C]([N+](=O)[O-])CC1 + hydrogen atom ([H]), 4.106
- C-H: O=CC1[CH]CC([N+](=O)[O-])CC1 + hydrogen atom ([H]), 4.317
- C-H: O=CC1C[CH]C([N+](=O)[O-])CC1 + hydrogen atom ([H]), 4.348

**O=C(O)Nc1ncc(O)c(NC(=O)c2ccc(F)c3sncc23)n1**

- C-N: [NH]c1nc(NC(=O)O)ncc1O + O=[C]c1ccc(F)c2sncc12, 3.560
- O-H: [O]c1cnc(NC(=O)O)nc1NC(=O)c1ccc(F)c2sncc12 + hydrogen atom ([H]), 3.895
- C-N: O=[C]O + [NH]c1ncc(O)c(NC(=O)c2ccc(F)c3sncc23)n1, 4.087
- C-C: O=[C]Nc1nc(NC(=O)O)ncc1O + Fc1cc[c]c2cnsc12, 4.609
- N-H: O=C(O)[N]c1ncc(O)c(NC(=O)c2ccc(F)c3sncc23)n1 + hydrogen atom ([H]), 4.710
- C-H: O=C(O)Nc1ncc(O)c(NC(=O)c2ccc(F)c3sn[c]c23)n1 + hydrogen atom ([H]), 4.762
- C-H: O=C(O)Nc1n[c]c(O)c(NC(=O)c2ccc(F)c3sncc23)n1 + hydrogen atom ([H]), 4.828
- C-O: O=[C]Nc1ncc(O)c(NC(=O)c2ccc(F)c3sncc23)n1 + hydroxyl radical ([OH]), 4.846
- O-H: [O]C(=O)Nc1ncc(O)c(NC(=O)c2ccc(F)c3sncc23)n1 + hydrogen atom ([H]), 4.853
- C-H: O=C(O)Nc1ncc(O)c(NC(=O)c2[c]cc(F)c3sncc23)n1 + hydrogen atom ([H]), 4.858
- C-N: O=C(O)Nc1n[c]c(O)cn1 + [NH]C(=O)c1ccc(F)c2sncc12, 4.890
- C-O: O=C(O)Nc1nc[c]c(NC(=O)c2ccc(F)c3sncc23)n1 + hydroxyl radical ([OH]), 4.946
- C-N: [NH]C(=O)O + O=C(Nc1n[c]ncc1O)c1ccc(F)c2sncc12, 5.039
- C-H: O=C(O)Nc1ncc(O)c(NC(=O)c2c[c]c(F)c3sncc23)n1 + hydrogen atom ([H]), 5.042
- C-F: O=C(O)Nc1ncc(O)c(NC(=O)c2cc[c]c3sncc23)n1 + fluorine atom ([F]), 5.457

**NCC(C=O)Cc1cccs1**

- C-C: NC[CH]C=O + [CH2]c1cccs1, 2.908
- C-C: [CH2]N + O=C[CH]Cc1cccs1, 3.232
- C-C: NC[CH]Cc1cccs1 + formyl radical ([CH]=O), 3.641
- C-H: NCC([CH]c1cccs1)C=O + hydrogen atom ([H]), 3.713
- C-N: amino radical ([NH2]) + [CH2]C(C=O)Cc1cccs1, 3.784
- C-H: NCC([C]=O)Cc1cccs1 + hydrogen atom ([H]), 3.882
- C-H: NC[C](C=O)Cc1cccs1 + hydrogen atom ([H]), 3.904
- C-H: N[CH]C(C=O)Cc1cccs1 + hydrogen atom ([H]), 4.012
- N-H: [NH]CC(C=O)Cc1cccs1 + hydrogen atom ([H]), 4.381
- C-C: [CH2]C(C=O)CN + [c]1cccs1, 4.703
- C-H: NCC(C=O)Cc1c[c]cs1 + hydrogen atom ([H]), 4.999
- C-H: NCC(C=O)Cc1[c]ccs1 + hydrogen atom ([H]), 5.024
- C-H: NCC(C=O)Cc1cc[c]s1 + hydrogen atom ([H]), 5.100

**O=C(O)C1CCN(CO)C(=O)C1**

- C-H: O=C(O)[C]1CCN(CO)C(=O)C1 + hydrogen atom ([H]), 3.940
- C-C: O=[C]O + O=C1C[CH]CCN1CO, 3.942
- C-H: O=C(O)C1C[CH]N(CO)C(=O)C1 + hydrogen atom ([H]), 3.968
- C-H: O=C(O)C1CCN([CH]O)C(=O)C1 + hydrogen atom ([H]), 4.017
- C-O: [CH2]N1CCC(C(=O)O)CC1=O + hydroxyl radical ([OH]), 4.035
- C-H: O=C(O)C1[CH]C(=O)N(CO)CC1 + hydrogen atom ([H]), 4.103
- C-N: O=C1CC(C(=O)O)CC[N]1 + [CH2]O, 4.157
- C-H: O=C(O)C1[CH]CN(CO)C(=O)C1 + hydrogen atom ([H]), 4.345
- O-H: [O]CN1CCC(C(=O)O)CC1=O + hydrogen atom ([H]), 4.657
- C-O: O=[C]C1CCN(CO)C(=O)C1 + hydroxyl radical ([OH]), 4.753
- O-H: [O]C(=O)C1CCN(CO)C(=O)C1 + hydrogen atom ([H]), 4.780

**COCC(N)C(=O)NCC(=O)O**

- C-C: [CH2]OC + N[CH]C(=O)NCC(=O)O, 3.295
- C-H: COCC(N)C(=O)N[CH]C(=O)O + hydrogen atom ([H]), 3.639
- C-C: COC[CH]N + O=[C]NCC(=O)O, 3.651
- C-N: COC[CH]C(=O)NCC(=O)O + amino radical ([NH2]), 3.678
- C-O: methyl radical ([CH3]) + NC(C[O])C(=O)NCC(=O)O, 3.687
- C-H: COC[C](N)C(=O)NCC(=O)O + hydrogen atom ([H]), 3.712
- C-C: [CH2]NC(=O)C(N)COC + O=[C]O, 3.719
- C-O: methoxy radical (C[O]) + [CH2]C(N)C(=O)NCC(=O)O, 3.815
- C-N: COCC(N)C([NH])=O + [CH2]C(=O)O, 4.090
- C-H: [CH2]OCC(N)C(=O)NCC(=O)O + hydrogen atom ([H]), 4.208
- C-H: CO[CH]C(N)C(=O)NCC(=O)O + hydrogen atom ([H]), 4.217
- C-N: COCC(N)[C]=O + [NH]CC(=O)O, 4.300
- N-H: COCC([NH])C(=O)NCC(=O)O + hydrogen atom ([H]), 4.461
- C-O: COCC(N)C(=O)NC[C]=O + hydroxyl radical ([OH]), 4.810
- O-H: COCC(N)C(=O)NCC([O])=O + hydrogen atom ([H]), 4.839
- N-H: COCC(N)C(=O)[N]CC(=O)O + hydrogen atom ([H]), 4.872